**Geometry and vibrations of C=C[C@@]12CN[C@H](C(N)=O)C[C@@H]1CCO2, C10H16N2O2, computed (gas phase, Å, at the energy minimum)**

Harmonic vibrations (cm^-1): 48, 67, 85, 126, 174, 182, 209, 257, 269, 302, 316, 328, 376, 439, 465, 486, 495, 571, 603, 637, 664, 686, 715, 742, 766, 829, 855, 887, 922, 949, 951, 953, 994, 1007, 1021, 1039, 1052, 1070, 1086, 1095, 1118, 1141, 1175, 1182, 1207, 1224, 1234, 1256, 1258, 1300, 1312, 1318, 1341, 1344, 1365, 1375, 1393, 1397, 1410, 1441, 1477, 1485, 1498, 1503, 1535, 1594, 1687, 1764, 3008, 3032, 3042, 3047, 3059, 3074, 3088, 3104, 3109, 3124, 3141, 3156, 3247, 3474, 3588, 3737
Zero-point energy: 682 kJ/mol
Entropy at 298.15 K (vibrations below 60 cm^-1 counted as 60): 467.9 J/(mol K)
Rotational constants (GHz): 1.511, 0.446, 0.395

30
C=C[C@@]12CN[C@H](C(N)=O)C[C@@H]1CCO2 C10H16N2O2
C -0.3085 -0.7942 0.7105
H -1.8092 -1.2254 -0.7636
C -0.7228 -1.2957 -0.6727
C 0.1644 1.4583 -0.3785
O 0.2112 2.8483 -2.8544
H 1.9075 -0.6826 2.7279
H 0.0686 0.7515 2.9869
H 1.0240 1.9234 2.0712
H 0.3470 -2.6727 2.6003
C -0.3585 0.7351 0.8632
C 0.5884 0.9259 2.0470
C -0.4100 0.8645 -1.6545
C 0.0502 1.6420 -2.8834
H -1.3470 -2.8504 3.3350
H -1.5020 0.9642 -1.6375
H -1.3736 1.0673 1.0882
H -0.4514 -2.3482 -0.7476
C -0.6941 -2.3812 2.6139
H 0.4713 1.3377 -4.8503
C 1.6436 -0.1627 1.8065
H 1.2541 1.3717 -0.4264
H -2.2022 -1.1940 1.7686
H 0.0398 -0.0990 -3.9415
N -0.1221 -0.5637 -1.7780
H 0.8843 -0.6894 -1.7124
C -1.1533 -1.4737 1.7558
H 2.5544 0.2317 1.3570
O 1.0749 -1.0950 0.8764
H -0.0645 2.5211 -0.3202
N 0.2353 0.8849 -3.9875